Bond dissociation enthalpies (calculated, gas phase, 298.15 K, ±0.02 eV):

C=CCCC(C=O)=NC

{"bond": "C-H", "radicals_formed": "[CH]=CCCC(C=O)=NC + hydrogen atom, [H]", "bond_dissociation_enthalpy_ev": 4.827}
{"bond": "C-H", "radicals_formed": "C=[C]CCC(C=O)=NC + hydrogen atom, [H]", "bond_dissociation_enthalpy_ev": 4.674}
{"bond": "C-C", "radicals_formed": "vinyl radical, [CH]=C + [CH2]CC(C=O)=NC", "bond_dissociation_enthalpy_ev": 4.368}
{"bond": "C-H", "radicals_formed": "C=CCCC([C]=O)=NC + hydrogen atom, [H]", "bond_dissociation_enthalpy_ev": 3.915}
{"bond": "C-H", "radicals_formed": "C=CC[CH]C(C=O)=NC + hydrogen atom, [H]", "bond_dissociation_enthalpy_ev": 3.910}
{"bond": "C-C", "radicals_formed": "[CH2]CC=C + CN=[C]C=O", "bond_dissociation_enthalpy_ev": 3.831}
{"bond": "C-H", "radicals_formed": "C=C[CH]CC(C=O)=NC + hydrogen atom, [H]", "bond_dissociation_enthalpy_ev": 3.708}
{"bond": "C-H", "radicals_formed": "[CH2]N=C(C=O)CCC=C + hydrogen atom, [H]", "bond_dissociation_enthalpy_ev": 3.630}
{"bond": "C-C", "radicals_formed": "C=CCC[C]=NC + formyl radical, [CH]=O", "bond_dissociation_enthalpy_ev": 3.496}
{"bond": "C-N", "radicals_formed": "C=CCCC(=[N])C=O + methyl radical, [CH3]", "bond_dissociation_enthalpy_ev": 3.242}
{"bond": "C-C", "radicals_formed": "allyl radical, [CH2]C=C + [CH2]C(C=O)=NC", "bond_dissociation_enthalpy_ev": 2.787}

CC#CCC(CC)=NC

{"bond": "C-C", "radicals_formed": "methyl radical, [CH3] + [C]#CCC(CC)=NC", "bond_dissociation_enthalpy_ev": 5.444}
{"bond": "C-C", "radicals_formed": "[C]#CC + [CH2]C(CC)=NC", "bond_dissociation_enthalpy_ev": 4.921}
{"bond": "C-H", "radicals_formed": "[CH2]CC(CC#CC)=NC + hydrogen atom, [H]", "bond_dissociation_enthalpy_ev": 4.403}
{"bond": "C-H", "radicals_formed": "[CH2]C#CCC(CC)=NC + hydrogen atom, [H]", "bond_dissociation_enthalpy_ev": 3.943}
{"bond": "C-H", "radicals_formed": "[CH2]N=C(CC)CC#CC + hydrogen atom, [H]", "bond_dissociation_enthalpy_ev": 3.817}
{"bond": "C-H", "radicals_formed": "CC#CCC([CH]C)=NC + hydrogen atom, [H]", "bond_dissociation_enthalpy_ev": 3.807}
{"bond": "C-C", "radicals_formed": "CC#CC[C]=NC + ethyl radical, [CH2]C", "bond_dissociation_enthalpy_ev": 3.791}
{"bond": "C-H", "radicals_formed": "CC#C[CH]C(CC)=NC + hydrogen atom, [H]", "bond_dissociation_enthalpy_ev": 3.494}
{"bond": "C-C", "radicals_formed": "[CH2]C(CC#CC)=NC + methyl radical, [CH3]", "bond_dissociation_enthalpy_ev": 3.428}
{"bond": "C-C", "radicals_formed": "[CH2]C#CC + CC[C]=NC", "bond_dissociation_enthalpy_ev": 3.209}
{"bond": "C-N", "radicals_formed": "CC#CCC(=[N])CC + methyl radical, [CH3]", "bond_dissociation_enthalpy_ev": 3.115}